Reaction thermochemistry (computed, gas phase, 298.15 K, machine-learned potential, ±0.03 eV)

| reaction | type | heat of reaction (eV) | Gibbs energy of reaction (eV) | log10 K |
| --- | --- | --- | --- | --- |
| C#CC1CCC1CC(C)=O + chlorine (ClCl) = C#CC1(Cl)CCC1CC(C)=O + hydrogen chloride (Cl) | chlorination of a saturated carbon | -1.280 | -1.264 | 21.4 |
| C#CC1CCC1CC(C)=O + chlorine (ClCl) = C#CC1CCC1CC(=O)CCl + hydrogen chloride (Cl) | chlorination of a saturated carbon | -1.092 | -1.055 | 17.8 |
| C#CC1CCC1CC(C)=O + hydrogen cyanide (C#N) = C#CC1CCC1CC(C)(O)C#N | addition of hydrogen cyanide to the carbonyl group | -0.458 | 0.074 | -1.3 |
| C#CC1CCC1CC(C)=O + methane (C) = C#CC1CCC1C + acetone (CC(C)=O) | exchange of groups with methane | 0.126 | 0.020 | -0.3 |
| C#CC1CCC1CC(C)=O + methanol (CO) = C#CC1CCC1CC(C)(O)OC | addition of methanol to the carbonyl group | -0.420 | 0.189 | -3.2 |
| C#CC1CCC1CC(C)=O + methylamine (CN) = C#CC1CCC1CC(C)=NC + water (O) | imine formation with methylamine | -0.023 | 0.032 | -0.5 |
| C#CC1CCC1CC(C)=O + methane (C) = acetylene (C#C) + CC(=O)CC1CCC1C | exchange of groups with methane | 0.332 | 0.319 | -5.4 |
| C#CC1CCC1CC(C)=O + hydroxylamine (NO) = C#CC1CCC1CC(C)=NO + water (O) | oxime formation | -0.474 | -0.408 | 6.9 |
| O=CC(=O)C(=O)O + hydrogen cyanide (C#N) = N#CC(O)(C=O)C(=O)O | addition of hydrogen cyanide to the carbonyl group | -0.791 | -0.269 | 4.5 |
| O=CC(=O)C(=O)O + hydroxylamine (NO) = O=C(O)C(=O)C=NO + water (O) | oxime formation | -0.862 | -0.773 | 13.1 |
| O=CC(=O)C(=O)O + water (O) = O=CC(O)(O)C(=O)O | hydration of the carbonyl group | -0.676 | -0.153 | 2.6 |
| O=CC(=O)C(=O)O + methylamine (CN) = CN=C(C=O)C(=O)O + water (O) | imine formation with methylamine | -0.513 | -0.434 | 7.3 |
| O=CC(=O)C(=O)O + methanol (CO) = COC(O)C(=O)C(=O)O | addition of methanol to the carbonyl group | -0.856 | -0.271 | 4.6 |
| O=CC(=O)C(=O)O + methanol (CO) = COC(O)(C=O)C(=O)O | addition of methanol to the carbonyl group | -0.840 | -0.248 | 4.2 |
| O=CC(=O)C(=O)O = glyoxal (O=CC=O) + carbon dioxide (O=C=O) | loss of carbon dioxide | -0.556 | -0.977 | 16.5 |
| O=CC(=O)C(=O)O + hydrogen ([H][H]) = O=C(O)C(=O)CO | hydrogenation of the C=O bond | -1.261 | -0.859 | 14.5 |
| O=CCNc1cccc(CO)c1 + chlorine (ClCl) = O=CCNc1cccc(CO)c1Cl + hydrogen chloride (Cl) | chlorination of the aromatic ring | -1.303 | -1.254 | 21.2 |
| O=CCNc1cccc(CO)c1 + hydroxylamine (NO) = OCc1cccc(NCC=NO)c1 + water (O) | oxime formation | -0.499 | -0.439 | 7.4 |
| O=CCNc1cccc(CO)c1 + chlorine (ClCl) = O=CC(Cl)Nc1cccc(CO)c1 + hydrogen chloride (Cl) | chlorination of a saturated carbon | -1.363 | -1.332 | 22.5 |
| O=CCNc1cccc(CO)c1 + water (O) = OCc1cccc(NCC(O)O)c1 | hydration of the carbonyl group | -0.356 | 0.153 | -2.6 |
| O=CCNc1cccc(CO)c1 + methane (C) = methanol (CO) + Cc1cccc(NCC=O)c1 | exchange of groups with methane | 0.219 | 0.112 | -1.9 |
| O=CCNc1cccc(CO)c1 = O=CCNc1cccc(C=O)c1 + hydrogen ([H][H]) | loss of hydrogen from the alcohol | 0.607 | 0.245 | -4.1 |
| O=CCNc1cccc(CO)c1 + methanol (CO) = COC(O)CNc1cccc(CO)c1 | addition of methanol to the carbonyl group | -0.526 | 0.033 | -0.6 |
| O=CCNc1cccc(CO)c1 + hydrogen ([H][H]) = OCCNc1cccc(CO)c1 | hydrogenation of the C=O bond | -0.751 | -0.368 | 6.2 |
| NC1C=C(B(O)O)C1 + hydrogen bromide (Br) = NC1CC(B(O)O)C1Br | addition of hydrogen bromide to the C=C bond | -0.934 | -0.453 | 7.7 |
| NC1C=C(B(O)O)C1 + hydrogen bromide (Br) = NC1CC(Br)(B(O)O)C1 | addition of hydrogen bromide to the C=C bond | -1.011 | -0.467 | 7.9 |
| NC1C=C(B(O)O)C1 + hydrogen chloride (Cl) = NC1CC(B(O)O)C1Cl | addition of hydrogen chloride to the C=C bond | -0.886 | -0.358 | 6.1 |
| NC1C=C(B(O)O)C1 + chlorine (ClCl) = NC1C=C(B(O)O)C1Cl + hydrogen chloride (Cl) | chlorination of a saturated carbon | -1.469 | -1.438 | 24.3 |
| NC1C=C(B(O)O)C1 + water (O) = NC1CC(O)(B(O)O)C1 | addition of water to the C=C bond | -0.802 | -0.232 | 3.9 |
| NC1C=C(B(O)O)C1 + water (O) = NC1CC(B(O)O)C1O | addition of water to the C=C bond | -0.658 | -0.162 | 2.7 |
| NC1C=C(B(O)O)C1 + hydrogen chloride (Cl) = NC1CC(Cl)(B(O)O)C1 | addition of hydrogen chloride to the C=C bond | -0.943 | -0.398 | 6.7 |
| NC1C=C(B(O)O)C1 + hydrogen ([H][H]) = NC1CC(B(O)O)C1 | hydrogenation of the C=C bond | -1.222 | -0.831 | 14.0 |